Relaxed molecules, calculated positions (Å). Atoms in no particular order

atom,x (Å),y (Å),z (Å)
O1,-2.07,1.54,-0.86
H2,1.29,-2.03,0.22
O3,-3.11,2.58,1.38
C4,0.74,-0.34,-3.72
H5,0.66,-0.45,-4.78
H6,-3.33,2.63,0.44
H7,1.00,-1.76,3.26
H8,-1.97,2.03,3.43
H9,-0.41,-0.21,2.06
C10,0.03,-0.50,1.11
C11,-0.35,0.19,0.00
S12,-0.65,-0.03,-2.78
C13,0.26,0.00,-1.31
C14,0.94,-1.62,1.15
B15,-2.04,1.77,1.53
C16,1.59,-0.20,-1.58
H17,2.86,-0.54,-3.35
C18,-1.47,1.15,0.14
O19,-1.50,1.54,2.75
C20,1.87,-0.39,-2.95
H21,1.99,-3.02,2.34
H22,2.35,-0.17,-0.80
C23,1.33,-2.17,2.32

Bonds of each atom but hydrogen, with their lengths:
O1: C18 1.23
O3: H6 0.97, B15 1.35
C4: H5 1.07, S12 1.71, C20 1.37
C10: H9 1.09, C11 1.36, C14 1.44
C11: C10 1.36, C13 1.46, C18 1.48
S12: C4 1.71, C13 1.73
C13: C11 1.46, S12 1.73, C16 1.37
C14: H2 1.07, C10 1.44, C23 1.35
B15: O3 1.35, C18 1.63, O19 1.35
C16: C13 1.37, C20 1.41, H22 1.09
C18: O1 1.23, C11 1.48, B15 1.63
O19: H8 0.96, B15 1.35
C20: C4 1.37, C16 1.41, H17 1.08
C23: H7 1.08, C14 1.35, H21 1.08

Double bonds: O1=C18, C10=C11, C14=C23
Aromatic bonds: C4:S12, C4:C20, S12:C13, C13:C16, C16:C20

C10=C11 Z: C14 and C13 on the same side

SMILES: C=C/C=C(/C(=O)B(O)O)c1cccs1

Atoms in the order of the SMILES: C23, C14, C10, C11, C18, O1, B15, O3, O19, C13, C16, C20, C4, S12


atom,x (Å),y (Å),z (Å)
H1,-0.83,-1.85,-0.83
H2,-1.05,-0.93,2.90
O3,0.54,1.03,1.99
H4,-1.30,-0.10,0.56
H5,1.57,-0.65,1.37
C6,-0.21,1.40,-3.11
C7,-0.02,-1.20,2.68
H8,0.86,1.40,-3.32
H9,0.91,1.07,2.87
H10,-0.78,1.20,-4.01
H11,0.35,1.49,-0.44
C12,0.28,0.45,-0.78
H13,0.06,-2.26,2.43
H14,1.30,0.14,-1.02
C15,-0.54,0.39,-2.05
O16,-0.28,-1.80,-0.05
C17,-0.28,-0.43,0.32
C18,0.55,-0.33,1.59
F19,0.73,-0.97,3.84
O20,-1.41,-0.44,-2.20
H21,-0.45,2.40,-2.74

Bonds of each atom but hydrogen, with their lengths:
O3: H9 0.96, C18 1.42
C6: H8 1.09, H10 1.08, C15 1.50, H21 1.09
C7: H2 1.09, H13 1.09, C18 1.51, F19 1.40
C12: H11 1.10, H14 1.09, C15 1.51, C17 1.52
C15: C6 1.50, C12 1.51, O20 1.21
O16: H1 0.96, C17 1.42
C17: H4 1.10, C12 1.52, O16 1.42, C18 1.52
C18: O3 1.42, H5 1.09, C7 1.51, C17 1.52
F19: C7 1.40
O20: C15 1.21

Double bond: C15=O20

C17 [C@@H]: H4, O16, C18 clockwise seen from C12
C18 [C@@H]: H5, O3, C7 clockwise seen from C17

SMILES: CC(=O)C[C@@H](O)[C@@H](O)CF

Atoms in the order of the SMILES: C6, C15, O20, C12, C17, O16, C18, O3, C7, F19